Bond strengths (calculated, isolated molecules, 298.15 K, ±0.02 eV)

CC(=O)NCNS(=O)(=O)CCN

| bond | radicals formed | bond dissociation enthalpy (eV) |
| --- | --- | --- |
| C-C | [CH3] + NCCS(=O)(=O)NCN[C]=O | 3.918 |
| C-N | C[C]=O + [NH]CNS(=O)(=O)CCN | 4.352 |
| C-N | CC([NH])=O + [CH2]NS(=O)(=O)CCN | 4.088 |
| C-N | [CH2]NC(C)=O + [NH]S(=O)(=O)CCN | 3.779 |
| N-S | CC(=O)NC[NH] + NCC[S](=O)=O | 3.362 |
| C-S | CC(=O)NCN[S](=O)=O + [CH2]CN | 3.315 |
| C-C | [CH2]S(=O)(=O)NCNC(C)=O + [CH2]N | 3.724 |
| C-N | [CH2]CS(=O)(=O)NCNC(C)=O + [NH2] | 3.707 |
| C-H | [CH2]C(=O)NCNS(=O)(=O)CCN + [H] | 4.275 |
| N-H | CC(=O)[N]CNS(=O)(=O)CCN + [H] | 4.767 |
| C-H | CC(=O)N[CH]NS(=O)(=O)CCN + [H] | 4.111 |
| N-H | CC(=O)NC[N]S(=O)(=O)CCN + [H] | 4.614 |
| C-H | CC(=O)NCNS(=O)(=O)[CH]CN + [H] | 4.386 |
| C-H | CC(=O)NCNS(=O)(=O)C[CH]N + [H] | 3.900 |
| N-H | CC(=O)NCNS(=O)(=O)CC[NH] + [H] | 4.437 |

CC(=O)NCNS(=O)(=O)CCO

| bond | radicals formed | bond dissociation enthalpy (eV) |
| --- | --- | --- |
| C-C | [CH3] + O=[C]NCNS(=O)(=O)CCO | 3.931 |
| C-N | C[C]=O + [NH]CNS(=O)(=O)CCO | 4.316 |
| C-N | CC([NH])=O + [CH2]NS(=O)(=O)CCO | 4.133 |
| C-N | [CH2]NC(C)=O + [NH]S(=O)(=O)CCO | 3.742 |
| N-S | CC(=O)NC[NH] + O=[S](=O)CCO | 3.343 |
| C-S | CC(=O)NCN[S](=O)=O + [CH2]CO | 3.307 |
| C-C | [CH2]S(=O)(=O)NCNC(C)=O + [CH2]O | 3.905 |
| C-O | [CH2]CS(=O)(=O)NCNC(C)=O + [OH] | 4.074 |
| C-H | [CH2]C(=O)NCNS(=O)(=O)CCO + [H] | 4.283 |
| N-H | CC(=O)[N]CNS(=O)(=O)CCO + [H] | 4.809 |
| C-H | CC(=O)N[CH]NS(=O)(=O)CCO + [H] | 4.060 |
| N-H | CC(=O)NC[N]S(=O)(=O)CCO + [H] | 4.562 |
| C-H | CC(=O)NCNS(=O)(=O)[CH]CO + [H] | 4.257 |
| C-H | CC(=O)NCNS(=O)(=O)C[CH]O + [H] | 4.014 |
| O-H | CC(=O)NCNS(=O)(=O)CC[O] + [H] | 4.700 |

CC(=O)NCNS(=O)(=O)CCc1ccccc1

| bond | radicals formed | bond dissociation enthalpy (eV) |
| --- | --- | --- |
| C-C | [CH3] + O=[C]NCNS(=O)(=O)CCc1ccccc1 | 3.915 |
| C-N | C[C]=O + [NH]CNS(=O)(=O)CCc1ccccc1 | 4.367 |
| C-N | CC([NH])=O + [CH2]NS(=O)(=O)CCc1ccccc1 | 4.072 |
| C-N | [CH2]NC(C)=O + [NH]S(=O)(=O)CCc1ccccc1 | 3.778 |
| N-S | CC(=O)NC[NH] + O=[S](=O)CCc1ccccc1 | 3.354 |
| C-S | CC(=O)NCN[S](=O)=O + [CH2]Cc1ccccc1 | 3.316 |
| C-C | [CH2]S(=O)(=O)NCNC(C)=O + [CH2]c1ccccc1 | 3.507 |
| C-C | [CH2]CS(=O)(=O)NCNC(C)=O + [c]1ccccc1 | 4.442 |
| C-H | [CH2]C(=O)NCNS(=O)(=O)CCc1ccccc1 + [H] | 4.269 |
| N-H | CC(=O)[N]CNS(=O)(=O)CCc1ccccc1 + [H] | 4.787 |
| C-H | CC(=O)N[CH]NS(=O)(=O)CCc1ccccc1 + [H] | 4.115 |
| N-H | CC(=O)NC[N]S(=O)(=O)CCc1ccccc1 + [H] | 4.575 |
| C-H | CC(=O)NCNS(=O)(=O)[CH]Cc1ccccc1 + [H] | 4.348 |
| C-H | CC(=O)NCNS(=O)(=O)C[CH]c1ccccc1 + [H] | 3.865 |
| C-H | CC(=O)NCNS(=O)(=O)CCc1[c]cccc1 + [H] | 4.882 |
| C-H | CC(=O)NCNS(=O)(=O)CCc1c[c]ccc1 + [H] | 4.887 |
| C-H | CC(=O)NCNS(=O)(=O)CCc1cc[c]cc1 + [H] | 4.900 |

CC(=O)NCNS(=O)(=O)CCl

| bond | radicals formed | bond dissociation enthalpy (eV) |
| --- | --- | --- |
| C-C | [CH3] + O=[C]NCNS(=O)(=O)CCl | 3.932 |
| C-N | C[C]=O + [NH]CNS(=O)(=O)CCl | 4.346 |
| C-N | CC([NH])=O + [CH2]NS(=O)(=O)CCl | 4.158 |
| C-N | [CH2]NC(C)=O + [NH]S(=O)(=O)CCl | 3.872 |
| N-S | CC(=O)NC[NH] + O=[S](=O)CCl | 3.463 |
| C-S | CC(=O)NCN[S](=O)=O + [CH2]Cl | 3.004 |
| C-Cl | [CH2]S(=O)(=O)NCNC(C)=O + [Cl] | 3.574 |
| C-H | [CH2]C(=O)NCNS(=O)(=O)CCl + [H] | 4.268 |
| N-H | CC(=O)[N]CNS(=O)(=O)CCl + [H] | 4.787 |
| C-H | CC(=O)N[CH]NS(=O)(=O)CCl + [H] | 4.176 |
| N-H | CC(=O)NC[N]S(=O)(=O)CCl + [H] | 4.652 |
| C-H | CC(=O)NCNS(=O)(=O)[CH]Cl + [H] | 4.264 |